## Isomers, calculated (gas phase, 298.15 K)

### C8H13NOS (±0.009 eV)

| isomer | ΔH relative to the lowest isomer listed (eV) |
| --- | --- |
| C#CCC/N=C(\CSC)OC | 0.000 |
| C#CCC/N=C(/CSC)OC | 0.150 |

### C12H16NO2P (±0.011 eV)

| isomer | ΔH relative to the lowest isomer listed (eV) |
| --- | --- |
| CP(C)[C@@H](O)/C=C/C(=O)c1ccc(N)cc1 | 0.000 |
| CP(C)[C@@H](O)/C=C\C(=O)c1ccc(N)cc1 | 0.018 |

### C8H14BO2P (±0.01 eV)

| isomer | ΔH relative to the lowest isomer listed (eV) |
| --- | --- |
| CP(C)/C=C/C=C/C=C/B(O)O | 0.000 |
| CP(C)/C=C/C=C/C=C\B(O)O | 0.058 |
| CP(C)/C=C/C=C\C=C\B(O)O | 0.070 |
| CP(C)/C=C/C=C\C=C/B(O)O | 0.144 |

### C13H15F3 (±0.011 eV)

| isomer | ΔH relative to the lowest isomer listed (eV) |
| --- | --- |
| FC(F)(F)[C@@H]1CC[C@H](Cc2ccccc2)C1 | 0.000 |
| FC(F)(F)[C@@H]1CC[C@@H](Cc2ccccc2)C1 | 0.002 |

### C6H9F3O5S (±0.03 eV)

| isomer | ΔH relative to the lowest isomer listed (eV) |
| --- | --- |
| CC(=O)O[C@@H](CS(C)(=O)=O)OC(F)(F)F | 0.000 |
| CC(=O)O[C@@H](COC(F)(F)F)S(C)(=O)=O | 0.297 |
| CS(=O)(=O)[C@@H](O)CC(=O)COC(F)(F)F | 0.638 |

### C5H6O4 (±0.008 eV)

| isomer | ΔH relative to the lowest isomer listed (eV) |
| --- | --- |
| O=C[C@@H]1C[C@H](O)OC1=O | 0.000 |
| O=C[C@@H]1C[C@@H](O)OC1=O | 0.008 |

### C11H11ClOS (±0.01 eV)

| isomer | ΔH relative to the lowest isomer listed (eV) |
| --- | --- |
| C=C[C@@H](O/C=C\S)c1ccc(Cl)cc1 | 0.000 |
| C=C[C@@H](O/C=C/S)c1ccc(Cl)cc1 | 0.060 |

### C7H17NOS (±0.02 eV)

| isomer | ΔH relative to the lowest isomer listed (eV) |
| --- | --- |
| C[S@@](=O)[C@@H](N)CC(C)(C)C | 0.000 |
| C[S@@](=O)C[C@@H](N)C(C)(C)C | 0.031 |